**Calculated acidities (gas phase, 298.15 K, from a machine-learned potential, ±2 kJ/mol)**

CS(=O)(=O)C=CC1CC1OC(F)(F)F:

ion formed	atom	deprotonation enthalpy (kJ/mol)
[CH2-]S(=O)(=O)C=CC1CC1OC(F)(F)F	C	1509.6

C=CC(CC1CCC1)C(=O)O:

ion formed	atom	deprotonation enthalpy (kJ/mol)
C=CC(CC1CCC1)C(=O)[O-]	O	1424.1
C=C[C-](CC1CCC1)C(=O)O	C	1468.0